**Electron affinities of radicals (computed, isolated molecules, 298.15 K, ±3 kJ/mol)**

radical	anion	electron affinity (kJ/mol)
COC(=O)CC(C)OC(=O)[CH]C(C)(C)C	COC(=O)CC(C)OC(=O)[CH-]C(C)(C)C	182.7
COC(=O)[CH]C(C)OC(=O)CC(C)(C)C	COC(=O)[CH-]C(C)OC(=O)CC(C)(C)C	207.6